**Computed bond dissociation enthalpy by substituent (isolated molecules, 298.15 K, ±2 kJ/mol)**

| substituent | molecule | product | bond dissociation enthalpy (kJ/mol) |
| --- | --- | --- | --- |
| formyl | O=CCNc1cccc(-c2ccccc2)c1 | O=C[CH]Nc1cccc(-c2ccccc2)c1 + [H] | 310 |
| vinyl | C=CCNc1cccc(-c2ccccc2)c1 | C=C[CH]Nc1cccc(-c2ccccc2)c1 + [H] | 324 |
| ethynyl | C#CCNc1cccc(-c2ccccc2)c1 | C#C[CH]Nc1cccc(-c2ccccc2)c1 + [H] | 336 |
| methylthio | CSCNc1cccc(-c2ccccc2)c1 | CS[CH]Nc1cccc(-c2ccccc2)c1 + [H] | 367 |
| mercapto | SCNc1cccc(-c2ccccc2)c1 | S[CH]Nc1cccc(-c2ccccc2)c1 + [H] | 373 |
| dimethylamino | CN(C)CNc1cccc(-c2ccccc2)c1 | CN(C)[CH]Nc1cccc(-c2ccccc2)c1 + [H] | 379 |
| tert-butyl | CC(C)(C)CNc1cccc(-c2ccccc2)c1 | CC(C)(C)[CH]Nc1cccc(-c2ccccc2)c1 + [H] | 382 |
| hydroxy | OCNc1cccc(-c2ccccc2)c1 | O[CH]Nc1cccc(-c2ccccc2)c1 + [H] | 393 |

| substituent | molecule | product | bond dissociation enthalpy (kJ/mol) |
| --- | --- | --- | --- |
| phenyl | C#CCC(=O)Cc1ccccc1 | C#CC[C]=O + [CH2]c1ccccc1 | 307 |
| acetyl | C#CCC(=O)CC(C)=O | C#CC[C]=O + [CH2]C(C)=O | 331 |
| methoxycarbonyl | C#CCC(=O)CC(=O)OC | C#CC[C]=O + [CH2]C(=O)OC | 337 |
| chloro | C#CCC(=O)CCl | C#CC[C]=O + [CH2]Cl | 338 |
| nitrooxy | C#CCC(=O)CO[N+](=O)[O-] | C#CC[C]=O + [CH2]O[N+](=O)[O-] | 346 |
| dimethoxyphosphoryloxy | C#CCC(=O)COP(=O)(OC)OC | C#CC[C]=O + [CH2]OP(=O)(OC)OC | 353 |
| methyl | C#CCC(=O)CC | C#CC[C]=O + [CH2]C | 356 |
| methylsulfonyl | C#CCC(=O)CS(C)(=O)=O | C#CC[C]=O + [CH2]S(C)(=O)=O | 364 |

| substituent | molecule | product | bond dissociation enthalpy (kJ/mol) |
| --- | --- | --- | --- |
| methylthio | CSC1CC(=O)N(C(F)(F)F)C1 | CSC1[CH]N(C(F)(F)F)C(=O)C1 + [H] | 391 |
| mercapto | O=C1CC(S)CN1C(F)(F)F | O=C1CC(S)[CH]N1C(F)(F)F + [H] | 393 |
| fluoro | O=C1CC(F)CN1C(F)(F)F | O=C1CC(F)[CH]N1C(F)(F)F + [H] | 397 |
| acetoxy | CC(=O)OC1CC(=O)N(C(F)(F)F)C1 | CC(=O)OC1[CH]N(C(F)(F)F)C(=O)C1 + [H] | 398 |
| aminomethyl | NCC1CC(=O)N(C(F)(F)F)C1 | NCC1[CH]N(C(F)(F)F)C(=O)C1 + [H] | 399 |
| hydroxymethyl | O=C1CC(CO)CN1C(F)(F)F | O=C1CC(CO)[CH]N1C(F)(F)F + [H] | 401 |
| acetamido | CC(=O)NC1CC(=O)N(C(F)(F)F)C1 | CC(=O)NC1[CH]N(C(F)(F)F)C(=O)C1 + [H] | 402 |
| ethynyl | C#CC1CC(=O)N(C(F)(F)F)C1 | C#CC1[CH]N(C(F)(F)F)C(=O)C1 + [H] | 404 |